## Heats of reaction, computed (isolated molecules, 298.15 K, machine-learned potential, ±4 kJ/mol)

reaction	ΔH (kJ/mol)	ΔG (kJ/mol)	log10 K
CC(C)(C)c1cccc(OCC(N)=O)c1 + water, O = CC(C)(C)c1cccc(OCC(=O)O)c1 + ammonia, N	21	20	-3.6
CC(C)(C)c1cccc(OCC=O)c1 + chlorine, ClCl = CC(C)(C)c1cccc(OCC=O)c1Cl + hydrogen chloride, Cl	-98	-96	16.8